Computed tautomeric equilibria (isolated molecules, 298.15 K, ±1.4 kJ/mol):

tautomer A,tautomer B,ΔH (A to B) (kJ/mol),ΔG (A to B) (kJ/mol),B at equilibrium (%)
OCC1=NCC(=S)N1,OCc1nc(S)c[nH]1,-11.0,-13.3,>99
OCc1ncc(S)[nH]1,OCc1nc(S)c[nH]1,1.1,0.4,46
OCC1=NC(=S)CN1,OCc1nc(S)c[nH]1,-34.2,-34.3,>99
OCC1=NCC(S)=N1,OCc1nc(S)c[nH]1,-34.9,-37.5,>99
OC1=NC(Cl)=NC1,Oc1c[nH]c(Cl)n1,-17.6,-18.5,>99
O=C1CNC(Cl)=N1,Oc1c[nH]c(Cl)n1,5.9,6.3,7
O=C1CN=C(Cl)N1,Oc1c[nH]c(Cl)n1,27.7,28.3,<1
Oc1cnc(Cl)[nH]1,Oc1c[nH]c(Cl)n1,-19.7,-18.2,>99
O=C1CNC(F)=N1,Oc1c[nH]c(F)n1,21.6,21.6,<1
O=C1CN=C(F)N1,Oc1c[nH]c(F)n1,39.7,40.0,<1
OC1=NC(F)=NC1,Oc1c[nH]c(F)n1,-0.5,-1.9,68
Oc1cnc(F)[nH]1,Oc1c[nH]c(F)n1,-19.9,-18.4,>99
O=C1CN=C(O)N1,Oc1c[nH]c(O)n1,46.2,45.6,<1
O=C1CNC(O)=N1,Oc1c[nH]c(O)n1,35.1,34.2,<1
O=C1N=C(O)CN1,Oc1c[nH]c(O)n1,44.9,44.2,<1
O=c1[nH]cc(O)[nH]1,Oc1c[nH]c(O)n1,16.0,19.1,<1
OC1=NC(=S)NC1,Oc1c[nH]c(S)n1,7.3,6.1,8
OC1=NC(S)=NC1,Oc1c[nH]c(S)n1,-12.4,-15.1,>99
O=C1CNC(S)=N1,Oc1c[nH]c(S)n1,12.7,11.6,<1
O=C1CN=C(S)N1,Oc1c[nH]c(S)n1,29.8,29.1,<1
Oc1cnc[nH]1,Oc1c[nH]cn1,-21.0,-19.6,>99
OC1=NC=NC1,Oc1c[nH]cn1,-28.8,-29.3,>99
O=C1CNC=N1,Oc1c[nH]cn1,-5.5,-3.9,83
O=C1CN=CN1,Oc1c[nH]cn1,18.2,19.0,<1
O=c1[nH]cc(Cl)[nH]1,Oc1nc(Cl)c[nH]1,26.2,27.7,<1
Oc1ncc(Cl)[nH]1,Oc1nc(Cl)c[nH]1,-7.6,-7.2,95
O=c1[nH]cc(S)[nH]1,Oc1nc(S)c[nH]1,36.9,36.8,<1
O=C1NCC(=S)N1,Oc1nc(S)c[nH]1,69.0,70.0,<1
OC1=NCC(=S)N1,Oc1nc(S)c[nH]1,6.2,3.6,19
Oc1ncc(S)[nH]1,Oc1nc(S)c[nH]1,3.0,2.0,31